Calculated positions (nm), relaxed molecules. Atoms in the order of the SMILES, hydrogens last

# CN(CCC#N)C(=O)Cc1ccc(N)cc1

Bonds of each atom but hydrogen, with their lengths:
C1: N2 0.1451, H17 0.1083, H18 0.1091, H19 0.1088
N2: C1 0.1451, C3 0.1450, C7 0.1361
C3: N2 0.1450, C4 0.1530, H20 0.1088, H21 0.1090
C4: C3 0.1530, C5 0.1462, H22 0.1091, H23 0.1088
C5: C4 0.1462, N6 0.1156
N6: C5 0.1156
C7: N2 0.1361, O8 0.1226, C9 0.1517
O8: C7 0.1226
C9: C7 0.1517, C10 0.1510, H24 0.1090, H25 0.1088
C10: C9 0.1510, C11 0.1392, C16 0.1396
C11: C10 0.1392, C12 0.1389, H26 0.1083
C12: C11 0.1389, C13 0.1395, H27 0.1083
C13: C12 0.1395, N14 0.1396, C15 0.1397
N14: C13 0.1396, H28 0.1006, H29 0.1007
C15: C13 0.1397, C16 0.1387, H30 0.1082
C16: C10 0.1396, C15 0.1387, H31 0.1082

Angles: C1–N2–C3 118°, C1–N2–C7 125°, C3–N2–C7 117°, N2–C3–C4 112°, C3–C4–C5 111°, C4–C5–N6 177°, N2–C7–O8 121°, N2–C7–C9 118°, O8–C7–C9 121°, C7–C9–C10 112°, C9–C10–C11 122°, C9–C10–C16 120°, C11–C10–C16 118°, C10–C11–C12 121°, C11–C12–C13 120°, C12–C13–N14 121°, C12–C13–C15 118°, N14–C13–C15 121°, C13–C15–C16 121°, C10–C16–C15 121°

Positions:
C1 -0.0545 -0.1031 0.1486
N2 -0.1302 -0.1083 0.0249
C3 -0.1669 -0.2390 -0.0260
C4 -0.3161 -0.2679 -0.0079
C5 -0.3538 -0.2645 0.1333
N6 -0.3786 -0.2613 0.2462
C7 -0.1588 -0.0017 -0.0547
O8 -0.2197 -0.0168 -0.1600
C9 -0.1094 0.1352 -0.0119
C10 0.0405 0.1472 -0.0254
C11 0.1187 0.2024 0.0757
C12 0.2565 0.2140 0.0622
C13 0.3202 0.1700 -0.0539
N14 0.4592 0.1753 -0.0656
C15 0.2423 0.1142 -0.1555
C16 0.1048 0.1033 -0.1413
H17 -0.0547 -0.0026 0.1890
H18 0.0491 -0.1335 0.1328
H19 -0.1009 -0.1689 0.2218
H20 -0.1443 -0.2437 -0.1323
H21 -0.1073 -0.3136 0.0265
H22 -0.3409 -0.3660 -0.0486
H23 -0.3733 -0.1929 -0.0622
H24 -0.1398 0.1576 0.0904
H25 -0.1600 0.2057 -0.0776
H26 0.0716 0.2373 0.1668
H27 0.3152 0.2569 0.1425
H28 0.4924 0.1783 -0.1605
H29 0.5026 0.2468 -0.0096
H30 0.2900 0.0792 -0.2461
H31 0.0462 0.0604 -0.2215

# Brc1cc([C@H]2CO2)on1

Bonds of each atom but hydrogen, with their lengths:
Br1: C2 0.1858
C2: Br1 0.1858, C3 0.1419, N9 0.1306
C3: C2 0.1419, C4 0.1354, H10 0.1073
C4: C3 0.1354, C5 0.1471, O8 0.1344
C5: C4 0.1471, C6 0.1467, O7 0.1421, H11 0.1083
C6: C5 0.1467, O7 0.1428, H12 0.1082, H13 0.1082
O7: C5 0.1421, C6 0.1428
O8: C4 0.1344, N9 0.1397
N9: C2 0.1306, O8 0.1397

Angles: Br1–C2–C3 127°, Br1–C2–N9 120°, C3–C2–N9 113°, C2–C3–C4 102°, C3–C4–C5 133°, C3–C4–O8 111°, C5–C4–O8 117°, C4–C5–C6 120°, C4–C5–O7 115°, C6–C5–O7 59°, C5–C6–O7 59°, C5–O7–C6 62°, C4–O8–N9 109°, C2–N9–O8 104°

Positions:
Br1 0.2135 0.3041 0.1711
C2 0.1254 0.1892 0.0547
C3 0.0305 0.0895 0.0892
C4 -0.0010 0.0367 -0.0314
C5 -0.0922 -0.0713 -0.0721
C6 -0.0722 -0.2079 -0.0224
O7 -0.1729 -0.1230 0.0328
O8 0.0673 0.0980 -0.1296
N9 0.1490 0.1964 -0.0735
H10 -0.0080 0.0636 0.1859
H11 -0.1421 -0.0570 -0.1671
H12 0.0118 -0.2275 0.0430
H13 -0.1093 -0.2910 -0.0809

# F/C=C\c1cccc(Cc2ccccc2)c1

Bonds of each atom but hydrogen, with their lengths:
F1: C2 0.1343
C2: F1 0.1343, C3 0.1331, H17 0.1078
C3: C2 0.1331, C4 0.1463, H18 0.1083
C4: C3 0.1463, C5 0.1397, C16 0.1403
C5: C4 0.1397, C6 0.1390, H19 0.1083
C6: C5 0.1390, C7 0.1386, H20 0.1081
C7: C6 0.1386, C8 0.1397, H21 0.1083
C8: C7 0.1397, C9 0.1509, C16 0.1389
C9: C8 0.1509, C10 0.1509, H22 0.1091, H23 0.1092
C10: C9 0.1509, C11 0.1392, C15 0.1396
C11: C10 0.1392, C12 0.1393, H24 0.1083
C12: C11 0.1393, C13 0.1388, H25 0.1080
C13: C12 0.1388, C14 0.1393, H26 0.1082
C14: C13 0.1393, C15 0.1388, H27 0.1081
C15: C10 0.1396, C14 0.1388, H28 0.1083
C16: C4 0.1403, C8 0.1389, H29 0.1080

Angles: F1–C2–C3 123°, C2–C3–C4 130°, C3–C4–C5 118°, C3–C4–C16 124°, C5–C4–C16 118°, C4–C5–C6 121°, C5–C6–C7 120°, C6–C7–C8 120°, C7–C8–C9 120°, C7–C8–C16 119°, C9–C8–C16 121°, C8–C9–C10 113°, C9–C10–C11 121°, C9–C10–C15 120°, C11–C10–C15 119°, C10–C11–C12 121°, C11–C12–C13 120°, C12–C13–C14 120°, C13–C14–C15 120°, C10–C15–C14 121°, C4–C16–C8 121°

C2=C3 Z: F1 and C4 on the same side

Positions:
F1 0.1935 0.3724 0.1599
C2 0.2389 0.4081 0.0386
C3 0.1998 0.3499 -0.0745
C4 0.1049 0.2406 -0.0960
C5 0.0823 0.1987 -0.2273
C6 -0.0062 0.0951 -0.2546
C7 -0.0734 0.0320 -0.1511
C8 -0.0529 0.0724 -0.0189
C9 -0.1267 0.0037 0.0934
C10 -0.1034 -0.1454 0.0966
C11 -0.2092 -0.2350 0.0843
C12 -0.1870 -0.3725 0.0872
C13 -0.0581 -0.4217 0.1025
C14 0.0485 -0.3329 0.1145
C15 0.0259 -0.1960 0.1114
C16 0.0359 0.1759 0.0076
H17 0.3103 0.4887 0.0441
H18 0.2464 0.3909 -0.1632
H19 0.1348 0.2477 -0.3083
H20 -0.0224 0.0638 -0.3568
H21 -0.1414 -0.0496 -0.1720
H22 -0.0956 0.0477 0.1883
H23 -0.2338 0.0226 0.0835
H24 -0.3100 -0.1970 0.0727
H25 -0.2703 -0.4406 0.0776
H26 -0.0405 -0.5284 0.1048
H27 0.1492 -0.3705 0.1262
H28 0.1091 -0.1272 0.1197
H29 0.0516 0.2066 0.1099

# C[S@](=O)[C@@H](Cl)C[C@H]1CO1

Bonds of each atom but hydrogen, with their lengths:
C1: S2 0.1795, H10 0.1087, H11 0.1088, H12 0.1087
S2: C1 0.1795, O3 0.1482, C4 0.1833
O3: S2 0.1482
C4: S2 0.1833, Cl5 0.1779, C6 0.1513, H13 0.1089
Cl5: C4 0.1779
C6: C4 0.1513, C7 0.1502, H14 0.1091, H15 0.1092
C7: C6 0.1502, C8 0.1461, O9 0.1429, H16 0.1084
C8: C7 0.1461, O9 0.1432, H17 0.1081, H18 0.1082
O9: C7 0.1429, C8 0.1432

Angles: C1–S2–O3 106°, C1–S2–C4 99°, O3–S2–C4 105°, S2–C4–Cl5 109°, S2–C4–C6 114°, Cl5–C4–C6 113°, C4–C6–C7 111°, C6–C7–C8 121°, C6–C7–O9 115°, C8–C7–O9 59°, C7–C8–O9 59°, C7–O9–C8 61°

C4 [C@@H]: H13, Cl5, C6 clockwise seen from S2

Positions:
C1 -0.1291 0.2435 -0.0538
S2 -0.0680 0.1345 -0.1827
O3 -0.1747 0.0345 -0.2069
C4 0.0588 0.0451 -0.0851
Cl5 0.1887 0.1590 -0.0425
C6 0.0031 -0.0280 0.0351
C7 0.1024 -0.1273 0.0884
C8 0.0611 -0.2620 0.1271
O9 0.1278 -0.2387 0.0026
H10 -0.0477 0.3032 -0.0135
H11 -0.2022 0.3079 -0.1022
H12 -0.1777 0.1837 0.0228
H13 0.1005 -0.0259 -0.1563
H14 -0.0238 0.0429 0.1135
H15 -0.0870 -0.0800 0.0019
H16 0.1918 -0.0860 0.1336
H17 0.1190 -0.3170 0.2000
H18 -0.0432 -0.2893 0.1181

# CS(=O)(=O)CC[C@H](Cl)c1ccc(Cl)cc1

Bonds of each atom but hydrogen, with their lengths:
C1: S2 0.1764, H16 0.1088, H17 0.1086, H18 0.1087
S2: C1 0.1764, O3 0.1438, O4 0.1433, C5 0.1779
O3: S2 0.1438
O4: S2 0.1433
C5: S2 0.1779, C6 0.1528, H19 0.1089, H20 0.1089
C6: C5 0.1528, C7 0.1528, H21 0.1090, H22 0.1090
C7: C6 0.1528, Cl8 0.1799, C9 0.1503, H23 0.1085
Cl8: C7 0.1799
C9: C7 0.1503, C10 0.1396, C15 0.1391
C10: C9 0.1396, C11 0.1387, H24 0.1082
C11: C10 0.1387, C12 0.1391, H25 0.1079
C12: C11 0.1391, Cl13 0.1731, C14 0.1386
Cl13: C12 0.1731
C14: C12 0.1386, C15 0.1392, H26 0.1079
C15: C9 0.1391, C14 0.1392, H27 0.1081

Angles: C1–S2–O3 108°, C1–S2–O4 108°, C1–S2–C5 103°, O3–S2–O4 120°, O3–S2–C5 109°, O4–S2–C5 108°, S2–C5–C6 111°, C5–C6–C7 114°, C6–C7–Cl8 107°, C6–C7–C9 113°, Cl8–C7–C9 111°, C7–C9–C10 121°, C7–C9–C15 120°, C10–C9–C15 119°, C9–C10–C11 121°, C10–C11–C12 119°, C11–C12–Cl13 119°, C11–C12–C14 121°, Cl13–C12–C14 120°, C12–C14–C15 119°, C9–C15–C14 121°

C7 [C@H]: H23, Cl8, C9 anticlockwise seen from C6

Positions:
C1 -0.0809 0.2489 0.2621
S2 -0.1329 0.0886 0.2099
O3 -0.2110 0.1048 0.0902
O4 -0.1896 0.0204 0.3225
C5 0.0198 0.0078 0.1675
C6 -0.0026 -0.1392 0.1324
C7 -0.0716 -0.1606 -0.0023
Cl8 -0.0883 -0.3381 -0.0264
C9 0.0030 -0.0983 -0.1170
C10 0.1281 -0.1462 -0.1563
C11 0.1987 -0.0846 -0.2586
C12 0.1433 0.0263 -0.3218
Cl13 0.2310 0.1037 -0.4494
C14 0.0192 0.0755 -0.2845
C15 -0.0506 0.0125 -0.1819
H16 -0.1722 0.3030 0.2859
H17 -0.0283 0.2978 0.1807
H18 -0.0184 0.2396 0.3505
H19 0.0643 0.0633 0.0850
H20 0.0834 0.0157 0.2556
H21 -0.0611 -0.1873 0.2108
H22 0.0948 -0.1881 0.1293
H23 -0.1730 -0.1220 0.0004
H24 0.1695 -0.2340 -0.1084
H25 0.2950 -0.1218 -0.2900
H26 -0.0223 0.1613 -0.3351
H27 -0.1468 0.0509 -0.1509

# CS(=O)(=O)[C@H]1C(=O)OC[C@@H]1C(=O)O

Bonds of each atom but hydrogen, with their lengths:
C1: S2 0.1758, H14 0.1088, H15 0.1087, H16 0.1086
S2: C1 0.1758, O3 0.1432, O4 0.1435, C5 0.1793
O3: S2 0.1432
O4: S2 0.1435
C5: S2 0.1793, C6 0.1523, C10 0.1522, H17 0.1088
C6: C5 0.1523, O7 0.1194, O8 0.1344
O7: C6 0.1194
O8: C6 0.1344, C9 0.1437
C9: O8 0.1437, C10 0.1537, H18 0.1084, H19 0.1086
C10: C5 0.1522, C9 0.1537, C11 0.1512, H20 0.1090
C11: C10 0.1512, O12 0.1201, O13 0.1344
O12: C11 0.1201
O13: C11 0.1344, H21 0.0965

Angles: C1–S2–O3 109°, C1–S2–O4 109°, C1–S2–C5 104°, O3–S2–O4 120°, O3–S2–C5 107°, O4–S2–C5 107°, S2–C5–C6 111°, S2–C5–C10 109°, C6–C5–C10 104°, C5–C6–O7 127°, C5–C6–O8 110°, O7–C6–O8 124°, C6–O8–C9 111°, O8–C9–C10 106°, C5–C10–C9 102°, C5–C10–C11 111°, C9–C10–C11 112°, C10–C11–O12 126°, C10–C11–O13 111°, O12–C11–O13 123°

Positions:
C1 0.2914 0.0837 -0.0047
S2 0.1273 0.1119 -0.0612
O3 0.1250 0.1042 -0.2042
O4 0.0737 0.2275 0.0047
C5 0.0356 -0.0294 0.0002
C6 0.0314 -0.0288 0.1524
O7 0.1215 -0.0547 0.2264
O8 -0.0919 0.0047 0.1942
C9 -0.1749 0.0450 0.0840
C10 -0.1102 -0.0161 -0.0413
C11 -0.1685 -0.1514 -0.0752
O12 -0.1087 -0.2555 -0.0755
O13 -0.2989 -0.1407 -0.1058
H14 0.3481 0.1711 -0.0361
H15 0.3299 -0.0061 -0.0523
H16 0.2905 0.0741 0.1035
H17 0.0827 -0.1202 -0.0369
H18 -0.2751 0.0081 0.1029
H19 -0.1742 0.1535 0.0788
H20 -0.1244 0.0489 -0.1276
H21 -0.3303 -0.2296 -0.1262

# CO[P@](C)(=O)OCC(=O)O

Bonds of each atom but hydrogen, with their lengths:
C1: O2 0.1440, H11 0.1083, H12 0.1087, H13 0.1087
O2: C1 0.1440, P3 0.1566
P3: O2 0.1566, C4 0.1774, O5 0.1474, O6 0.1588
C4: P3 0.1774, H14 0.1088, H15 0.1087, H16 0.1087
O5: P3 0.1474
O6: P3 0.1588, C7 0.1437
C7: O6 0.1437, C8 0.1526, H17 0.1092, H18 0.1084
C8: C7 0.1526, O9 0.1202, O10 0.1328
O9: C8 0.1202
O10: C8 0.1328, H19 0.0984

Angles: C1–O2–P3 119°, O2–P3–C4 103°, O2–P3–O5 117°, O2–P3–O6 103°, C4–P3–O5 115°, C4–P3–O6 108°, O5–P3–O6 111°, P3–O6–C7 120°, O6–C7–C8 113°, C7–C8–O9 121°, C7–C8–O10 117°, O9–C8–O10 123°

Positions:
C1 0.1628 0.1502 0.1300
O2 0.0805 0.0402 0.1733
P3 0.0203 -0.0556 0.0651
C4 -0.0600 -0.1794 0.1635
O5 0.1136 -0.1074 -0.0366
O6 -0.0929 0.0340 -0.0011
C7 -0.1418 0.0034 -0.1327
C8 -0.0634 0.0738 -0.2431
O9 -0.1206 0.1376 -0.3274
O10 0.0685 0.0584 -0.2422
H11 0.1992 0.1979 0.2202
H12 0.2460 0.1130 0.0707
H13 0.1035 0.2203 0.0718
H14 -0.1195 -0.2430 0.0983
H15 -0.1243 -0.1325 0.2375
H16 0.0154 -0.2403 0.2128
H17 -0.1395 -0.1043 -0.1506
H18 -0.2440 0.0392 -0.1369
H19 0.0962 -0.0052 -0.1724

# COCCOC(=N)Cc1ccc(N)cc1

Bonds of each atom but hydrogen, with their lengths:
C1: O2 0.1407, H16 0.1086, H17 0.1095, H18 0.1095
O2: C1 0.1407, C3 0.1410
C3: O2 0.1410, C4 0.1506, H19 0.1093, H20 0.1098
C4: C3 0.1506, O5 0.1431, H21 0.1088, H22 0.1088
O5: C4 0.1431, C6 0.1345
C6: O5 0.1345, N7 0.1268, C8 0.1512
N7: C6 0.1268, H23 0.1016
C8: C6 0.1512, C9 0.1499, H24 0.1090, H25 0.1092
C9: C8 0.1499, C10 0.1393, C15 0.1394
C10: C9 0.1393, C11 0.1388, H26 0.1083
C11: C10 0.1388, C12 0.1396, H27 0.1082
C12: C11 0.1396, N13 0.1396, C14 0.1396
N13: C12 0.1396, H28 0.1006, H29 0.1007
C14: C12 0.1396, C15 0.1388, H30 0.1083
C15: C9 0.1394, C14 0.1388, H31 0.1082

Angles: C1–O2–C3 111°, O2–C3–C4 109°, C3–C4–O5 112°, C4–O5–C6 116°, O5–C6–N7 122°, O5–C6–C8 109°, N7–C6–C8 128°, C6–C8–C9 114°, C8–C9–C10 121°, C8–C9–C15 121°, C10–C9–C15 118°, C9–C10–C11 121°, C10–C11–C12 120°, C11–C12–N13 121°, C11–C12–C14 119°, N13–C12–C14 121°, C12–C14–C15 120°, C9–C15–C14 121°

Positions:
C1 0.2157 -0.2652 0.3838
O2 0.1399 -0.1467 0.3824
C3 0.0116 -0.1685 0.3282
C4 -0.0627 -0.0376 0.3240
O5 -0.0054 0.0540 0.2302
C6 -0.0393 0.0366 0.1012
N7 -0.1184 -0.0553 0.0642
C8 0.0304 0.1405 0.0163
C9 -0.0021 0.1309 -0.1297
C10 0.0726 0.0498 -0.2149
C11 0.0407 0.0375 -0.3494
C12 -0.0682 0.1066 -0.4028
N13 -0.1044 0.0899 -0.5366
C14 -0.1439 0.1878 -0.3181
C15 -0.1108 0.1994 -0.1838
H16 0.3133 -0.2411 0.4249
H17 0.2281 -0.3054 0.2827
H18 0.1684 -0.3419 0.4460
H19 0.0185 -0.2110 0.2277
H20 -0.0448 -0.2388 0.3910
H21 -0.1670 -0.0552 0.2986
H22 -0.0546 0.0124 0.4203
H23 -0.1316 -0.0499 -0.0364
H24 0.1375 0.1294 0.0334
H25 0.0032 0.2385 0.0560
H26 0.1575 -0.0047 -0.1755
H27 0.1000 -0.0263 -0.4136
H28 -0.0286 0.0629 -0.5969
H29 -0.1562 0.1670 -0.5754
H30 -0.2290 0.2417 -0.3578
H31 -0.1707 0.2630 -0.1199